**Calculated bond dissociation enthalpy by substituent (gas phase, 298.15 K, machine-learned potential, ±0.5 kcal/mol)**

substituent	molecule	product	bond dissociation enthalpy (kcal/mol)
ethyl	CCC(N)c1ccccc1	CCC(N)c1cc[c]cc1 + [H]	112.7
methyl	CC(N)c1ccccc1	CC(N)c1cc[c]cc1 + [H]	112.8
amino	NC(N)c1ccccc1	NC(N)c1cc[c]cc1 + [H]	112.8
phenoxy	NC(Oc1ccccc1)c1ccccc1	NC(Oc1ccccc1)c1cc[c]cc1 + [H]	112.8
methoxycarbonyl	COC(=O)C(N)c1ccccc1	COC(=O)C(N)c1cc[c]cc1 + [H]	112.9
hydroxy	NC(O)c1ccccc1	NC(O)c1cc[c]cc1 + [H]	113.3